Calculated reaction energies (isolated molecules, 298.15 K, ±3 kJ/mol)

reaction: heat of reaction (kJ/mol)
COC(=O)CNC(=O)CN + O -> CO + NCC(=O)NCC(=O)O: 20.1
COC(=O)CNC(=O)CN + C -> CCN + COC(=O)CNC=O: 41.6
COC(=O)CNC(=O)CNC(C)=O + C -> CC + COC(=O)CNC(=O)CNC=O: 48.9
COC(=O)CNC(=O)CNC(C)=O + C -> CCNC(=O)CNC(C)=O + COC=O: 39.6